Calculated bonds broken and formed (isolated molecules, 298.15 K, bond dissociation enthalpies in kcal/mol, ±0.5 kcal/mol)

O=C(O)NOc1ccccc1 + N -> NN(Oc1ccccc1)C(=O)O + [H][H]: ΔH 33.5 kcal/mol
  broken: N-H in O=C(O)NOc1ccccc1 87.5, N-H in N 107.2
  formed: N-N in NN(Oc1ccccc1)C(=O)O 57.1, H-H in [H][H] 104.1

CN(C)C1C=CNC=C1 + N -> CN(C)N + C1=CNC=CC1: ΔH 27.0 kcal/mol
  broken: N-C in CN(C)C1C=CNC=C1 53.3, N-H in N 107.2
  formed: N-N in CN(C)N 62.4, C-H in C1=CNC=CC1 71.1

COC1CC(=O)N(C#N)C1 + N -> N#CN1CC(N)CC1=O + CO: ΔH 2.1 kcal/mol
  broken: C-O in COC1CC(=O)N(C#N)C1 84.9, N-H in N 107.2
  formed: C-N in N#CN1CC(N)CC1=O 85.3, O-H in CO 104.7